**Electron affinities of radicals, computed (gas phase, 298.15 K, ±0.5 kcal/mol)**

{"radical": "C1CN(C2CC2)CC[N]1", "anion": "C1CN(C2CC2)CC[N-]1", "electron_affinity_kcal_per_mol": 20.4}
{"radical": "CSC(C)[CH]C=O", "anion": "CSC(C)[CH-]C=O", "electron_affinity_kcal_per_mol": 48.3}
{"radical": "[O]CCC1CCCSC2CCC12", "anion": "[O-]CCC1CCCSC2CCC12", "electron_affinity_kcal_per_mol": 48.5}
{"radical": "CSC(=O)[CH]CC(=O)[N+](=O)[O-]", "anion": "CSC(=O)[CH-]CC(=O)[N+](=O)[O-]", "electron_affinity_kcal_per_mol": 60.8}
{"radical": "[NH]c1ccc(C(O)=CC(=O)CC(N)=O)cc1", "anion": "[NH-]c1ccc(C(O)=CC(=O)CC(N)=O)cc1", "electron_affinity_kcal_per_mol": 66.7}
{"radical": "NC(=O)[CH]C(=O)C=C(O)c1ccc(N)cc1", "anion": "NC(=O)[CH-]C(=O)C=C(O)c1ccc(N)cc1", "electron_affinity_kcal_per_mol": 68.8}
{"radical": "[NH]C(=O)CC(=O)C=C(O)c1ccc(N)cc1", "anion": "[NH-]C(=O)CC(=O)C=C(O)c1ccc(N)cc1", "electron_affinity_kcal_per_mol": 74.6}
{"radical": "CSC(=O)C[CH]C(=O)[N+](=O)[O-]", "anion": "CSC(=O)C[CH-]C(=O)[N+](=O)[O-]", "electron_affinity_kcal_per_mol": 74.8}
{"radical": "NC(=O)CC(=O)C=C([O])c1ccc(N)cc1", "anion": "NC(=O)CC(=O)C=C([O-])c1ccc(N)cc1", "electron_affinity_kcal_per_mol": 75.2}